Calculated geometry and vibrations (gas phase, Å, at the energy minimum)

COC(=O)/C=C/[C@@H](C=O)OC(C)=O, C8H10O5

Vibrational wavenumbers, cm⁻¹: 32, 42, 58, 66, 80, 99, 112, 156, 160, 173, 215, 225, 276, 325, 372, 430, 478, 525, 586, 610, 683, 715, 740, 874, 879, 916, 960, 997, 1018, 1045, 1074, 1075, 1096, 1145, 1186, 1220, 1263, 1271, 1285, 1316, 1324, 1352, 1401, 1416, 1480, 1481, 1488, 1496, 1509, 1699, 1782, 1796, 1807, 2950, 3067, 3068, 3069, 3144, 3149, 3182, 3186, 3198, 3227
Zero-point energy: 461 kJ/mol
Entropy at 298.15 K (vibrations below 60 cm^-1 counted as 60): 513.0 J/(mol K)
Rotational constants (GHz): 1.436, 0.362, 0.298

23
C8H10O5
O 3.125 -0.889 -0.669
H 1.308 1.258 -0.452
H -2.401 -3.149 -0.829
H 1.979 -2.200 0.360
H -1.359 0.191 0.637
O 0.285 3.058 0.794
C -0.556 0.886 0.444
O -1.738 2.555 1.632
C -0.749 2.233 1.020
C 0.743 -0.806 -0.867
H 0.827 -0.735 -1.953
C 2.068 -1.362 -0.352
C 0.119 4.371 1.340
H -0.739 4.861 0.887
C -0.309 -2.874 -1.128
H 1.033 4.902 1.102
H -1.374 -3.979 0.332
C 0.515 0.545 -0.273
O -0.335 -1.666 -0.513
C -1.478 -3.713 -0.719
H -1.504 -4.611 -1.324
H -0.028 4.318 2.415
O 0.569 -3.195 -1.885

COC(=O)/C=C/[C@@H](C=O)P(C)C, C8H13O3P

Vibrational wavenumbers, cm⁻¹: 33, 54, 63, 77, 98, 111, 154, 178, 201, 208, 213, 234, 245, 282, 293, 331, 334, 405, 472, 615, 694, 702, 733, 740, 766, 829, 868, 881, 905, 928, 960, 973, 1014, 1029, 1050, 1129, 1154, 1186, 1211, 1226, 1273, 1317, 1326, 1334, 1382, 1416, 1463, 1470, 1477, 1478, 1482, 1496, 1508, 1698, 1767, 1782, 2949, 3030, 3035, 3054, 3066, 3121, 3126, 3128, 3129, 3148, 3180, 3186, 3192
Zero-point energy: 524 kJ/mol
Entropy at 298.15 K (vibrations below 60 cm^-1 counted as 60): 514.0 J/(mol K)
Rotational constants (GHz): 1.283, 0.405, 0.356

25
C8H13O3P
H -0.496 -1.603 1.156
C -0.248 1.037 0.503
H 1.225 -1.846 -0.738
H 2.570 2.312 3.026
H 2.123 3.777 2.140
C 0.601 -2.373 -1.458
H -0.975 -3.300 0.955
C -0.203 0.478 -0.710
O 2.031 1.761 0.531
C -1.324 -0.265 -1.330
C 0.942 1.721 1.047
C -1.216 -2.272 0.685
H 1.376 3.440 3.727
H 0.821 -3.439 -1.406
H -2.413 -0.323 -3.251
H -2.286 -0.025 -0.870
H -1.140 1.030 1.116
O -0.522 0.308 -3.518
H 0.841 -2.027 -2.463
H 0.716 0.549 -1.278
O 0.657 2.311 2.222
C 1.761 3.005 2.813
H -2.216 -2.053 1.058
C -1.433 -0.059 -2.817
P -1.191 -2.145 -1.141